## Bond dissociation enthalpies, computed (isolated molecules, 298.15 K, ±0.02 eV)

### C=Cc1nc(C=O)cs1

bond,radicals formed,bond dissociation enthalpy (eV)
C-H,C=Cc1nc(C=O)[c]s1 + [H],5.198
C-C,[CH]=C + O=Cc1cs[c]n1,5.102
C-H,[CH]=Cc1nc(C=O)cs1 + [H],4.838
C-H,C=[C]c1nc(C=O)cs1 + [H],4.557
C-C,C=Cc1n[c]cs1 + [CH]=O,4.364
C-H,C=Cc1nc([C]=O)cs1 + [H],4.006

### C=Cc1nc(CC)cs1

bond,radicals formed,bond dissociation enthalpy (eV)
C-H,C=Cc1nc(CC)[c]s1 + [H],5.124
C-C,[CH]=C + CCc1cs[c]n1,5.060
C-H,[CH]=Cc1nc(CC)cs1 + [H],4.839
C-C,C=Cc1n[c]cs1 + [CH2]C,4.598
C-H,C=[C]c1nc(CC)cs1 + [H],4.524
C-H,[CH2]Cc1csc(C=C)n1 + [H],4.423
C-H,C=Cc1nc([CH]C)cs1 + [H],3.810
C-C,[CH2]c1csc(C=C)n1 + [CH3],3.399